## Bonds broken and formed, computed (gas phase, 298.15 K, bond dissociation enthalpies in kcal/mol, machine-learned potential, ±0.5 kcal/mol)

C=CC(OC=N)C(C)=O + hydrogen fluoride, F → C=CF + CC(=O)COC=N
Broken: C-C in C=CC(OC=N)C(C)=O 91.6, F-H in hydrogen fluoride, F 136.3
Formed: C-F in C=CF 124.1, C-H in CC(=O)COC=N 90.3
ΔH = 227.9 - 214.4 = 13.5 kcal/mol